## Torsional profiles (computed, gas phase, the rest relaxed at each angle, atoms numbered as in the SMILES, hydrogens last, ±0.004 eV)

### CC(C)c1cc(F)on1

| C1-C2-C4-C5 angle (degrees) | torsional energy (eV) |
| --- | --- |
| 0 | 0.056 |
| 15 | 0.047 |
| 30 | 0.029 |
| 45 | 0.010 |
| 60 | 0.000 |
| 75 | 0.007 |
| 90 | 0.025 |
| 105 | 0.043 |
| 120 | 0.054 |
| 135 | 0.048 |
| 150 | 0.034 |
| 165 | 0.022 |
| 180 | 0.020 |
| 195 | 0.022 |
| 210 | 0.034 |
| 225 | 0.048 |
| 240 | 0.054 |
| 255 | 0.043 |
| 270 | 0.025 |
| 285 | 0.007 |
| 300 | 0.000 |
| 315 | 0.010 |
| 330 | 0.029 |
| 345 | 0.047 |

### C1=C(c2ccco2)C1

| C1-C2-C3-C4 angle (degrees) | torsional energy (eV) |
| --- | --- |
| 0 | 0.042 |
| 15 | 0.050 |
| 30 | 0.074 |
| 45 | 0.111 |
| 60 | 0.159 |
| 75 | 0.212 |
| 90 | 0.260 |
| 105 | 0.217 |
| 120 | 0.139 |
| 135 | 0.078 |
| 150 | 0.035 |
| 165 | 0.009 |
| 180 | 0.000 |
| 195 | 0.009 |
| 210 | 0.035 |
| 225 | 0.078 |
| 240 | 0.139 |
| 255 | 0.217 |
| 270 | 0.260 |
| 285 | 0.212 |
| 300 | 0.159 |
| 315 | 0.111 |
| 330 | 0.074 |
| 345 | 0.050 |

### C[C@@H](N=O)c1ccc(Cl)cc1

| C1-C2-C5-C6 angle (degrees) | torsional energy (eV) |
| --- | --- |
| 0 | 0.026 |
| 15 | 0.047 |
| 30 | 0.072 |
| 45 | 0.085 |
| 60 | 0.076 |
| 75 | 0.053 |
| 90 | 0.028 |
| 105 | 0.008 |
| 120 | 0.000 |
| 135 | 0.005 |
| 150 | 0.013 |
| 165 | 0.017 |
| 180 | 0.026 |
| 195 | 0.049 |
| 210 | 0.075 |
| 225 | 0.085 |
| 240 | 0.074 |
| 255 | 0.055 |
| 270 | 0.031 |
| 285 | 0.009 |
| 300 | 0.000 |
| 315 | 0.007 |
| 330 | 0.014 |
| 345 | 0.017 |

### CN(C)CC=C=O

| C1-N2-C4-C5 angle (degrees) | torsional energy (eV) |
| --- | --- |
| 0 | 0.290 |
| 15 | 0.242 |
| 30 | 0.154 |
| 45 | 0.054 |
| 60 | 0.000 |
| 75 | 0.011 |
| 90 | 0.085 |
| 105 | 0.190 |
| 120 | 0.188 |
| 135 | 0.122 |
| 150 | 0.047 |
| 165 | 0.003 |
| 180 | 0.012 |
| 195 | 0.003 |
| 210 | 0.047 |
| 225 | 0.122 |
| 240 | 0.188 |
| 255 | 0.190 |
| 270 | 0.085 |
| 285 | 0.011 |
| 300 | 0.000 |
| 315 | 0.054 |
| 330 | 0.154 |
| 345 | 0.242 |

### CC#CCOC(C)=N

| C4-O5-C6-C7 angle (degrees) | torsional energy (eV) |
| --- | --- |
| 0 | 0.132 |
| 15 | 0.121 |
| 30 | 0.125 |
| 45 | 0.152 |
| 60 | 0.201 |
| 75 | 0.253 |
| 90 | 0.279 |
| 105 | 0.273 |
| 120 | 0.233 |
| 135 | 0.154 |
| 150 | 0.068 |
| 165 | 0.013 |
| 180 | 0.000 |
| 195 | 0.013 |
| 210 | 0.068 |
| 225 | 0.154 |
| 240 | 0.233 |
| 255 | 0.273 |
| 270 | 0.279 |
| 285 | 0.253 |
| 300 | 0.201 |
| 315 | 0.152 |
| 330 | 0.125 |
| 345 | 0.121 |

### C[C@@H](Cl)Cc1ccccc1

| C1-C2-C4-C5 angle (degrees) | torsional energy (eV) |
| --- | --- |
| 0 | 0.225 |
| 15 | 0.198 |
| 30 | 0.120 |
| 45 | 0.042 |
| 60 | 0.000 |
| 75 | 0.010 |
| 90 | 0.066 |
| 105 | 0.137 |
| 120 | 0.170 |
| 135 | 0.142 |
| 150 | 0.079 |
| 165 | 0.029 |
| 180 | 0.024 |
| 195 | 0.074 |
| 210 | 0.161 |
| 225 | 0.247 |
| 240 | 0.282 |
| 255 | 0.244 |
| 270 | 0.159 |
| 285 | 0.078 |
| 300 | 0.035 |
| 315 | 0.043 |
| 330 | 0.095 |
| 345 | 0.176 |